## Heats of reaction, computed (isolated molecules, 298.15 K, ±3 kJ/mol)

| reaction | heat of reaction (kJ/mol) |
| --- | --- |
| CC(C)C1=CC1 + C = CC + CCC1=CC1 | 17.4 |
| CC(C)C1=CC1 + Cl = CC(C)C1(Cl)CC1 | -162.0 |
| CC(C)C1=CC1 + BrBr = CC(C)C1(Br)CC1Br | -207.8 |
| CC(C)C1=CC1 + Br = CC(C)C1(Br)CC1 | -168.6 |
| C=CC1CCN(OC(C)=O)C1 + C=CC=C = CC(=O)ON1CCC(C2CC=CCC2)C1 | -166.8 |
| C=CC1CCN(OC(C)=O)C1 + Cl = CC(=O)ON1CCC(CCCl)C1 | -62.2 |
| C=CC1CCN(OC(C)=O)C1 + C = C=CC1CCN(OC=O)C1 + CC | 36.0 |
| C=CC1CCN(OC(C)=O)C1 + Cl = CC(=O)ON1CCC(C(C)Cl)C1 | -76.3 |